Enthalpies of isomers of C4H10O3SSi, computed (gas phase, 298.15 K, machine-learned potential, ±0.4 kcal/mol)

isomer                    relative enthalpy (kcal/mol)
C[S@@](=O)C[SiH2]CC(=O)O  0.0
C=C[SiH2]OCS(C)(=O)=O     8.8
COC(=O)C[SiH2][S@@](C)=O  16.3
CS(=O)(=O)/C=C/OC[SiH3]   45.4